Reaction energies (calculated, gas phase, 298.15 K, ±2 kJ/mol):

reaction	heat of reaction (kJ/mol)	Gibbs energy of reaction (kJ/mol)
CCSCSC + ClCl ⇌ CSCSC(C)Cl + Cl	-128	-124
CCSCSC + OO ⇌ CCS(=O)CSC + O	-215	-211
CCSC[N+](=O)[O-] + ClCl ⇌ O=[N+]([O-])CSCCCl + Cl	-114	-112
CCSC[N+](=O)[O-] + ClCl ⇌ CC(Cl)SC[N+](=O)[O-] + Cl	-124	-120
CN(C)CSCBr + ClCl ⇌ CN(C)CSC(Cl)Br + Cl	-99	-97
CN(C)CSCBr + OO ⇌ CN(C)CS(=O)CBr + O	-202	-196